**Reaction energies (computed, gas phase, 298.15 K, ±0.6 to 1.3 kcal/mol)**

reaction: reaction enthalpy (kcal/mol) | ΔG (kcal/mol) | log10 K
C=Cc1cccc(C(=O)O)c1 + CC(C)CN → C=Cc1cccc(C(=O)NCC(C)C)c1 + water, O: -6.4 | -4.6 | 3.4
C=Cc1cccc(C(=O)NCC(C)CCl)c1 + hydrogen chloride, Cl → C=Cc1cccc(C(=O)NCC(C)C)c1 + chlorine, ClCl: 29.2 | 27.9 | -20.5
C=Cc1cccc(C(=O)NCCC)c1 + ethane, CC → C=Cc1cccc(C(=O)NCC(C)C)c1 + methane, C: -4.7 | -3.4 | 2.5
CC(C)CNC(=O)c1cccc(C2CC=CCC2)c1 → C=Cc1cccc(C(=O)NCC(C)C)c1 + 1,3-butadiene, C=CC=C: 37.5 | 22.4 | -16.4
CC(C)CNC(=O)c1cccc(C(C)O)c1 → C=Cc1cccc(C(=O)NCC(C)C)c1 + water, O: 10.1 | -1.3 | 0.9
C=Cc1ccc(Cl)c(C(=O)NCC(C)C)c1 + hydrogen chloride, Cl → C=Cc1cccc(C(=O)NCC(C)C)c1 + chlorine, ClCl: 27.6 | 26.7 | -19.6
CC(C)CNC(=O)c1cccc(CCBr)c1 → C=Cc1cccc(C(=O)NCC(C)C)c1 + hydrogen bromide, Br: 15.4 | 3.9 | -2.9
C=Cc1cccc(C(=O)NCC(C)C)c1[N+](=O)[O-] + water, O → C=Cc1cccc(C(=O)NCC(C)C)c1 + nitric acid, O[N+](=O)[O-]: 24.1 | 22.3 | -16.4
NC(=O)c1cccc2cc(F)[nH]c12 → N#Cc1cccc2cc(F)[nH]c12 + water, O: 21.6 | 10.0 | -7.3
hydrogen cyanide, C#N + Cc1cccc2cc(F)[nH]c12 → N#Cc1cccc2cc(F)[nH]c12 + methane, C: -9.7 | -8.9 | 6.5
N#Cc1c([N+](=O)[O-])ccc2cc(F)[nH]c12 + water, O → N#Cc1cccc2cc(F)[nH]c12 + nitric acid, O[N+](=O)[O-]: 25.5 | 23.9 | -17.6
N#Cc1ccc(Cl)c2cc(F)[nH]c12 + hydrogen chloride, Cl → N#Cc1cccc2cc(F)[nH]c12 + chlorine, ClCl: 29.3 | 28.8 | -21.1
N#Cc1cc([N+](=O)[O-])cc2cc(F)[nH]c12 + water, O → N#Cc1cccc2cc(F)[nH]c12 + nitric acid, O[N+](=O)[O-]: 29.3 | 27.8 | -20.4
N#Cc1cccc2c(Cl)c(F)[nH]c12 + hydrogen chloride, Cl → N#Cc1cccc2cc(F)[nH]c12 + chlorine, ClCl: 24.7 | 24.4 | -17.9
CSC1C=CC(N)C1 + hydrogen chloride, Cl → CSC1CC(N)CC1Cl: -14.0 | -3.5 | 2.6
CSC1C(Cl)CC(N)C1Cl + hydrogen chloride, Cl → CSC1CC(N)CC1Cl + chlorine, ClCl: 30.3 | 29.6 | -21.7
CSC1CC(N)CC1O + hydrogen chloride, Cl → CSC1CC(N)CC1Cl + water, O: -5.6 | -6.6 | 4.8
CSC1CC(N)CC1(Cl)Cl + hydrogen chloride, Cl → CSC1CC(N)CC1Cl + chlorine, ClCl: 26.8 | 26.0 | -19.1
CSC1=CCC(N)C1 + hydrogen chloride, Cl → CSC1CC(N)CC1Cl: -12.5 | -1.5 | 1.1
CS(=O)C1CC(N)CC1Cl + water, O → CSC1CC(N)CC1Cl + hydrogen peroxide, OO: 54.3 | 52.0 | -38.1
Cc1nc(N)c([N+](=O)[O-])s1 + water, O → Cc1nc(N)cs1 + nitric acid, O[N+](=O)[O-]: 32.6 | 31.1 | -22.8
Nc1csc(CCl)n1 + hydrogen chloride, Cl → Cc1nc(N)cs1 + chlorine, ClCl: 25.4 | 24.5 | -17.9
Cc1nc(N)c(Cl)s1 + hydrogen chloride, Cl → Cc1nc(N)cs1 + chlorine, ClCl: 25.8 | 25.4 | -18.6
NS(=O)(=O)c1nn[nH]c1[N+](=O)[O-] + water, O → NS(=O)(=O)c1c[nH]nn1 + nitric acid, O[N+](=O)[O-]: 18.0 | 16.4 | -12.0
NS(=O)(=O)c1nn[nH]c1Cl + hydrogen chloride, Cl → NS(=O)(=O)c1c[nH]nn1 + chlorine, ClCl: 23.0 | 22.4 | -16.4
CS(=O)(=O)C1=CC1C(=O)CCl + hydrogen chloride, Cl → CC(=O)C1C=C1S(C)(=O)=O + chlorine, ClCl: 22.1 | 21.4 | -15.7
CC(=NO)C1C=C1S(C)(=O)=O + water, O → CC(=O)C1C=C1S(C)(=O)=O + hydroxylamine, NO: 9.5 | 7.4 | -5.4
CC(O)(C#N)C1C=C1S(C)(=O)=O → CC(=O)C1C=C1S(C)(=O)=O + hydrogen cyanide, C#N: 10.1 | -2.2 | 1.6
CC(=O)C1(Cl)C=C1S(C)(=O)=O + hydrogen chloride, Cl → CC(=O)C1C=C1S(C)(=O)=O + chlorine, ClCl: 29.3 | 28.4 | -20.8
CC(O)(O)C1C=C1S(C)(=O)=O → CC(=O)C1C=C1S(C)(=O)=O + water, O: 6.6 | -6.1 | 4.5
CC(=O)C1C(Br)C1S(C)(=O)=O → CC(=O)C1C=C1S(C)(=O)=O + hydrogen bromide, Br: 41.4 | 29.5 | -21.7
CC(=O)C1CC1(O)S(C)(=O)=O → CC(=O)C1C=C1S(C)(=O)=O + water, O: 40.9 | 28.2 | -20.6
CC(=O)C1C(Br)C1(Br)S(C)(=O)=O → CC(=O)C1C=C1S(C)(=O)=O + bromine, BrBr: 46.7 | 33.7 | -24.7
COc1ccc(C(C)Cl)nc1 + hydrogen chloride, Cl → CCc1ccc(OC)cn1 + chlorine, ClCl: 30.3 | 29.5 | -21.6
CCc1ncc(OC)cc1[N+](=O)[O-] + water, O → CCc1ccc(OC)cn1 + nitric acid, O[N+](=O)[O-]: 26.6 | 24.9 | -18.2
ethane, CC + COc1ccc(C)nc1 → CCc1ccc(OC)cn1 + methane, C: -2.8 | -1.5 | 1.1
CCc1ncc(OC)cc1Cl + hydrogen chloride, Cl → CCc1ccc(OC)cn1 + chlorine, ClCl: 29.0 | 28.4 | -20.8
COc1ccc(CCCl)nc1 + hydrogen chloride, Cl → CCc1ccc(OC)cn1 + chlorine, ClCl: 29.5 | 28.6 | -21.0
CCc1ccc(OC)c([N+](=O)[O-])n1 + water, O → CCc1ccc(OC)cn1 + nitric acid, O[N+](=O)[O-]: 25.7 | 24.6 | -18.0
CCc1cc(Cl)c(OC)cn1 + hydrogen chloride, Cl → CCc1ccc(OC)cn1 + chlorine, ClCl: 27.9 | 27.4 | -20.1
CCc1ccc([N+](=O)[O-])c2ccc(C)cc12 + water, O → CCc1cccc2ccc(C)cc12 + nitric acid, O[N+](=O)[O-]: 27.5 | 26.1 | -19.2
ethane, CC + Cc1ccc2cccc(C)c2c1 → CCc1cccc2ccc(C)cc12 + methane, C: -2.1 | -1.1 | 0.8
CCc1ccc(Cl)c2ccc(C)cc12 + hydrogen chloride, Cl → CCc1cccc2ccc(C)cc12 + chlorine, ClCl: 29.5 | 29.0 | -21.2
CCc1cccc2c([N+](=O)[O-])cc(C)cc12 + water, O → CCc1cccc2ccc(C)cc12 + nitric acid, O[N+](=O)[O-]: 27.1 | 25.7 | -18.8
CCc1c(Cl)ccc2ccc(C)cc12 + hydrogen chloride, Cl → CCc1cccc2ccc(C)cc12 + chlorine, ClCl: 29.7 | 29.2 | -21.4
Cc1ccc2cccc(CCCl)c2c1 + hydrogen chloride, Cl → CCc1cccc2ccc(C)cc12 + chlorine, ClCl: 29.1 | 28.6 | -21.0
Cc1ccc2cccc(C(C)Cl)c2c1 + hydrogen chloride, Cl → CCc1cccc2ccc(C)cc12 + chlorine, ClCl: 29.5 | 28.6 | -21.0
CC(=O)C(Br)C(Br)=CCC(F)(F)F → CC(=O)C=C=CCC(F)(F)F + bromine, BrBr: 33.5 | 21.3 | -15.6
CC(=O)CC=CCC(F)(F)F → CC(=O)C=C=CCC(F)(F)F + hydrogen, [H][H]: 37.8 | 29.5 | -21.6
CC(=O)CC(O)=CCC(F)(F)F → CC(=O)C=C=CCC(F)(F)F + water, O: 26.6 | 14.6 | -10.7
COC(C)(O)C=C=CCC(F)(F)F → CC(=O)C=C=CCC(F)(F)F + methanol, CO: 5.1 | -8.3 | 6.1
CC(=O)C=CC(Br)CC(F)(F)F → CC(=O)C=C=CCC(F)(F)F + hydrogen bromide, Br: 24.8 | 13.4 | -9.8
CC(=O)C1CC=CCC1=CCC(F)(F)F → CC(=O)C=C=CCC(F)(F)F + 1,3-butadiene, C=CC=C: 49.2 | 34.0 | -24.9
CC(C=C=CCC(F)(F)F)=NO + water, O → CC(=O)C=C=CCC(F)(F)F + hydroxylamine, NO: 11.6 | 9.9 | -7.3
CN=C(C)C=C=CCC(F)(F)F + water, O → CC(=O)C=C=CCC(F)(F)F + methylamine, CN: 1.3 | 0.2 | -0.1
FC(F)(F)OC1c2ccccc2CNC1SC(Cl)Oc1nnno1 + hydrogen chloride, Cl → FC(F)(F)OC1c2ccccc2CNC1SCOc1nnno1 + chlorine, ClCl: 25.3 | 24.4 | -17.9
FC(F)(F)OC1c2cccc(Cl)c2CNC1SCOc1nnno1 + hydrogen chloride, Cl → FC(F)(F)OC1c2ccccc2CNC1SCOc1nnno1 + chlorine, ClCl: 29.0 | 28.1 | -20.6
O=[N+]([O-])c1cccc2c1C(OC(F)(F)F)C(SCOc1nnno1)NC2 + water, O → FC(F)(F)OC1c2ccccc2CNC1SCOc1nnno1 + nitric acid, O[N+](=O)[O-]: 24.7 | 22.6 | -16.6
FC(F)(F)OC1c2ccc(Cl)cc2CNC1SCOc1nnno1 + hydrogen chloride, Cl → FC(F)(F)OC1c2ccccc2CNC1SCOc1nnno1 + chlorine, ClCl: 29.6 | 28.7 | -21.0
O=S(COc1nnno1)C1NCc2ccccc2C1OC(F)(F)F + water, O → FC(F)(F)OC1c2ccccc2CNC1SCOc1nnno1 + hydrogen peroxide, OO: 44.1 | 43.3 | -31.7
O=[N+]([O-])c1cccc2c1CNC(SCOc1nnno1)C2OC(F)(F)F + water, O → FC(F)(F)OC1c2ccccc2CNC1SCOc1nnno1 + nitric acid, O[N+](=O)[O-]: 27.0 | 25.1 | -18.4
FC(F)(F)OC1c2ccccc2C(Cl)NC1SCOc1nnno1 + hydrogen chloride, Cl → FC(F)(F)OC1c2ccccc2CNC1SCOc1nnno1 + chlorine, ClCl: 31.7 | 30.5 | -22.4
CC(C)C(NC(=O)c1ccccc1[N+](=O)[O-])C(F)(F)F + water, O → CC(C)C(NC(=O)c1ccccc1)C(F)(F)F + nitric acid, O[N+](=O)[O-]: 24.9 | 23.0 | -16.9
CC(C)(Cl)C(NC(=O)c1ccccc1)C(F)(F)F + hydrogen chloride, Cl → CC(C)C(NC(=O)c1ccccc1)C(F)(F)F + chlorine, ClCl: 30.1 | 28.7 | -21.0
CC(C)C(Cl)(NC(=O)c1ccccc1)C(F)(F)F + hydrogen chloride, Cl → CC(C)C(NC(=O)c1ccccc1)C(F)(F)F + chlorine, ClCl: 22.4 | 20.7 | -15.1
CC(NC(=O)c1ccccc1)C(F)(F)F + propane, CCC → CC(C)C(NC(=O)c1ccccc1)C(F)(F)F + methane, C: -3.5 | -1.2 | 0.9
isobutane, CC(C)C + O=C(NCC(F)(F)F)c1ccccc1 → CC(C)C(NC(=O)c1ccccc1)C(F)(F)F + methane, C: -4.6 | -2.4 | 1.8
CC(C)C(NC(=O)c1cccc(Cl)c1)C(F)(F)F + hydrogen chloride, Cl → CC(C)C(NC(=O)c1ccccc1)C(F)(F)F + chlorine, ClCl: 28.8 | 28.1 | -20.6
CC(C)C(N)C(F)(F)F + benzoic acid, O=C(O)c1ccccc1 → CC(C)C(NC(=O)c1ccccc1)C(F)(F)F + water, O: -3.9 | -2.0 | 1.5
CC(C)C(NC(=O)c1ccccc1Cl)C(F)(F)F + hydrogen chloride, Cl → CC(C)C(NC(=O)c1ccccc1)C(F)(F)F + chlorine, ClCl: 27.0 | 26.0 | -19.1